Conformers (calculated, gas phase, atoms numbered as in the SMILES, hydrogens last, ±0.1 kcal/mol):

**CS[C@H]1C[C@@H](NC(C)=O)CCC1=O**

conformer	shape	relative energy (kcal/mol)
1	C1-S2-C3-C4 172°; C4-C5-N6-C7 -158°; C5-N6-C7-C8 -177°	0.00
2	C1-S2-C3-C4 172°; C4-C5-N6-C7 -81°; C5-N6-C7-C8 176°	0.19
3	C1-S2-C3-C4 68°; C4-C5-N6-C7 -76°; C5-N6-C7-C8 176°	0.58
4	C1-S2-C3-C4 -62°; C4-C5-N6-C7 -81°; C5-N6-C7-C8 177°	0.81
5	C1-S2-C3-C4 68°; C4-C5-N6-C7 -158°; C5-N6-C7-C8 -176°	0.82

**CS[C@H]1C[C@H](O)CCC1=O**

conformer	shape	relative energy (kcal/mol)
1	C1-S2-C3-C4 172°; C4-C5-O6-H18 -63°	0.00
2	C1-S2-C3-C4 171°; C4-C5-O6-H18 177°	1.05
3	C1-S2-C3-C4 -63°; C4-C5-O6-H18 61°	1.31
4	C1-S2-C3-C4 69°; C4-C5-O6-H18 175°	1.80
5	C1-S2-C3-C4 80°; C4-C5-O6-H18 176°	2.29

**CS[C@H]1C[C@@H](O)CCC1=O**

conformer	shape	relative energy (kcal/mol)
1	C1-S2-C3-C4 178°; C4-C5-O6-H18 51°	0.00
2	C1-S2-C3-C4 158°; C4-C5-O6-H18 -54°	0.93
3	C1-S2-C3-C4 172°; C4-C5-O6-H18 61°	2.79
4	C1-S2-C3-C4 -63°; C4-C5-O6-H18 -59°	2.92
5	C1-S2-C3-C4 -62°; C4-C5-O6-H18 180°	3.13

**CS[C@H]1CCC(=O)[C@H](C(C)=O)C1**

conformer	shape	relative energy (kcal/mol)
1	C1-S2-C3-C4 174°; C6-C8-C9-C10 66°	0.00
2	C1-S2-C3-C4 64°; C6-C8-C9-C10 71°	0.17
3	C1-S2-C3-C4 73°; C6-C8-C9-C10 57°	0.56
4	C1-S2-C3-C4 -63°; C6-C8-C9-C10 56°	1.18
5	C1-S2-C3-C4 177°; C6-C8-C9-C10 -50°	1.74

**CS[C@H]1CCC(=O)[C@@H](C(C)=O)C1**

conformer	shape	relative energy (kcal/mol)
1	C1-S2-C3-C4 173°; C6-C8-C9-C10 -71°	0.00
2	C1-S2-C3-C4 67°; C6-C8-C9-C10 -73°	0.20
3	C1-S2-C3-C4 -66°; C6-C8-C9-C10 -74°	0.28
4	C1-S2-C3-C4 170°; C6-C8-C9-C10 53°	0.96
5	C1-S2-C3-C4 68°; C6-C8-C9-C10 55°	1.24

**CS[C@H]1CCC(=O)[C@H](C(C)C)C1**

conformer	shape	relative energy (kcal/mol)
1	C1-S2-C3-C4 177°; C6-C8-C9-C10 161°	0.00
2	C1-S2-C3-C4 71°; C6-C8-C9-C10 161°	0.11
3	C1-S2-C3-C4 69°; C6-C8-C9-C10 -177°	0.81
4	C1-S2-C3-C4 71°; C6-C8-C9-C10 -63°	0.92
5	C1-S2-C3-C4 169°; C6-C8-C9-C10 -63°	0.94